**Bond dissociation enthalpies, computed (gas phase, 298.15 K, ±0.02 eV)**

CC(C)(C)C1CNC(=O)C1

bond  radicals formed                bond dissociation enthalpy (eV)
C-C   C[C](C)C + O=C1C[CH]CN1        3.635
C-C   [CH3] + C[C](C)C1CNC(=O)C1     3.763
C-H   CC(C)(C)C1[CH]NC(=O)C1 + [H]   3.998
C-H   CC(C)(C)C1[CH]C(=O)NC1 + [H]   4.120
C-H   CC(C)(C)[C]1CNC(=O)C1 + [H]    4.152
C-H   [CH2]C(C)(C)C1CNC(=O)C1 + [H]  4.414
N-H   CC(C)(C)C1C[N]C(=O)C1 + [H]    4.679

CC(=O)Nc1nc(C)co1

bond  radicals formed              bond dissociation enthalpy (eV)
C-N   C[C]=O + Cc1coc([NH])n1      3.355
C-C   [CH3] + Cc1coc(N[C]=O)n1     3.914
C-H   [CH2]c1coc(NC(C)=O)n1 + [H]  3.920
N-H   CC(=O)[N]c1nc(C)co1 + [H]    4.087
C-H   [CH2]C(=O)Nc1nc(C)co1 + [H]  4.247
C-C   CC(=O)Nc1n[c]co1 + [CH3]     4.869
C-N   CC([NH])=O + Cc1co[c]n1      5.115
C-H   CC(=O)Nc1nc(C)[c]o1 + [H]    5.304

CCCOC(=O)c1cccc([N+](=O)[O-])c1

bond  radicals formed                             bond dissociation enthalpy (eV)
C-N   CCCOC(=O)c1c[c]ccc1 + O=[N+][O-]            3.170
C-C   [CH2]C + [CH2]OC(=O)c1cccc([N+](=O)[O-])c1  3.892
C-C   [CH3] + [CH2]COC(=O)c1cccc([N+](=O)[O-])c1  3.949
C-O   [CH2]CC + [O]C(=O)c1cccc([N+](=O)[O-])c1    3.982
C-H   CC[CH]OC(=O)c1cccc([N+](=O)[O-])c1 + [H]    4.261
C-H   C[CH]COC(=O)c1cccc([N+](=O)[O-])c1 + [H]    4.316
C-O   CCC[O] + O=[C]c1cccc([N+](=O)[O-])c1        4.421
C-H   [CH2]CCOC(=O)c1cccc([N+](=O)[O-])c1 + [H]   4.424
C-C   CCCO[C]=O + O=[N+]([O-])c1c[c]ccc1          4.663
C-H   CCCOC(=O)c1c[c]cc([N+](=O)[O-])c1 + [H]     4.933
C-H   CCCOC(=O)c1[c]ccc([N+](=O)[O-])c1 + [H]     4.977
C-H   CCCOC(=O)c1cc[c]c([N+](=O)[O-])c1 + [H]     5.017
C-H   CCCOC(=O)c1[c]c([N+](=O)[O-])ccc1 + [H]     5.052